**Conformers of Cc1ccc(C(N)=O)cc1OC(F)(F)F, calculated (gas phase, atoms numbered as in the SMILES, hydrogens last, from a machine-learned potential, ±0.4 kJ/mol)**

conformer	shape	ΔE (kJ/mol)
1	C4-C5-C6-N7 -161°; C5-C6-N7-H21 22°; C9-C10-O11-C12 -79°; C10-O11-C12-F13 -54°	0.0
2	C4-C5-C6-N7 17°; C5-C6-N7-H21 21°; C9-C10-O11-C12 -9°; C10-O11-C12-F13 -57°	2.4